One bond to hydrogen stretched or pressed: calculated positions (Å) and forces (eV/Å, ±0.009); atoms in the order of the SMILES, hydrogens last

molecule,bond,relaxed length (Å),length (Å),"force on H, away from its neighbour (eV/Å)",energy above the relaxed shape (eV)
CC(C)(C)[C@@H]1CO[C@@H](OS(C)(=O)=O)C1,C4–H23,1.091,0.959,6.354,0.366

CC(C)(C)[C@@H]1CO[C@@H](OS(C)(=O)=O)C1

atom x y z Fx Fy Fz
C1 -0.890 -1.674 -2.379 0.037 0.022 -0.007
C2 -0.017 -1.779 -1.129 -0.047 -0.105 0.084
C3 -0.563 -2.895 -0.239 -0.019 0.012 -0.015
C4 1.412 -2.126 -1.550 -2.278 -4.352 3.495
C5 0.003 -0.410 -0.427 -0.011 -0.013 -0.009
C6 0.912 -0.317 0.807 0.010 0.017 -0.008
O7 0.243 0.534 1.758 -0.003 0.010 0.013
C8 -0.885 1.085 1.168 0.009 -0.011 -0.007
O9 -0.546 2.309 0.455 -0.004 -0.003 -0.004
S10 -0.375 3.647 1.287 0.032 0.007 -0.012
C11 1.270 3.519 1.892 -0.007 0.025 0.015
O12 -0.432 4.691 0.327 -0.006 -0.010 0.008
O13 -1.271 3.618 2.395 -0.018 0.000 0.016
C14 -1.335 0.099 0.118 -0.001 -0.003 -0.027
H15 -1.924 -1.445 -2.122 -0.015 0.004 0.002
H16 -0.882 -2.615 -2.928 0.000 -0.016 -0.006
H17 -0.523 -0.891 -3.045 -0.008 -0.002 -0.002
H18 -1.612 -2.738 0.011 -0.019 -0.002 0.009
H19 -0.494 -3.846 -0.768 0.003 0.013 0.008
H20 -0.003 -2.995 0.690 0.005 -0.005 -0.001
H21 1.426 -3.062 -2.110 -0.037 -0.059 0.074
H22 2.065 -2.248 -0.685 -0.043 -0.083 0.063
H23 1.780 -1.438 -2.108 2.411 4.569 -3.700
H24 0.356 0.319 -1.161 -0.001 0.007 0.002
H25 1.065 -1.278 1.294 0.001 -0.002 -0.003
H26 1.883 0.115 0.570 -0.003 -0.007 0.012
H27 -1.598 1.340 1.944 0.000 0.006 0.003
H28 1.943 3.466 1.042 0.007 -0.006 -0.009
H29 1.456 4.421 2.471 -0.001 -0.012 -0.005
H30 1.341 2.631 2.512 -0.001 0.000 -0.004
H31 -1.889 -0.695 0.617 -0.002 0.001 0.005
H32 -1.969 0.563 -0.633 0.008 -0.002 0.009